Conformers (computed, gas phase, atoms numbered as in the SMILES, hydrogens last, machine-learned potential, ±0.004 eV)

O=Cc1cccc(OCC2CC2)c1

| conformer | shape | ΔE (eV) |
| --- | --- | --- |
| 1 | O1-C2-C3-C4 -180°; C6-C7-O8-C9 179°; C7-O8-C9-C10 -178°; O8-C9-C10-C11 -151° | 0.000 |
| 2 | O1-C2-C3-C4 180°; C6-C7-O8-C9 -180°; C7-O8-C9-C10 180°; O8-C9-C10-C11 36° | 0.030 |
| 3 | O1-C2-C3-C4 -178°; C6-C7-O8-C9 179°; C7-O8-C9-C10 -77°; O8-C9-C10-C11 -80° | 0.030 |
| 4 | O1-C2-C3-C4 0°; C6-C7-O8-C9 -2°; C7-O8-C9-C10 -178°; O8-C9-C10-C11 -82° | 0.038 |
| 5 | O1-C2-C3-C4 0°; C6-C7-O8-C9 178°; C7-O8-C9-C10 -178°; O8-C9-C10-C11 -82° | 0.041 |

O=Cc1cccc(OCCc2ccccc2)c1

| conformer | shape | ΔE (eV) |
| --- | --- | --- |
| 1 | O1-C2-C3-C4 179°; C6-C7-O8-C9 -180°; C7-O8-C9-C10 -180°; O8-C9-C10-C11 180°; C9-C10-C11-C12 -89° | 0.000 |
| 2 | O1-C2-C3-C4 180°; C6-C7-O8-C9 -179°; C7-O8-C9-C10 177°; O8-C9-C10-C11 -66°; C9-C10-C11-C12 92° | 0.008 |
| 3 | O1-C2-C3-C4 -178°; C6-C7-O8-C9 179°; C7-O8-C9-C10 -79°; O8-C9-C10-C11 179°; C9-C10-C11-C12 -91° | 0.015 |
| 4 | O1-C2-C3-C4 0°; C6-C7-O8-C9 1°; C7-O8-C9-C10 179°; O8-C9-C10-C11 180°; C9-C10-C11-C12 -89° | 0.032 |
| 5 | O1-C2-C3-C4 0°; C6-C7-O8-C9 180°; C7-O8-C9-C10 -180°; O8-C9-C10-C11 -180°; C9-C10-C11-C12 89° | 0.033 |

O=Cc1cccc(OCCl)c1

| conformer | shape | ΔE (eV) |
| --- | --- | --- |
| 1 | O1-C2-C3-C4 179°; C6-C7-O8-C9 -176°; C7-O8-C9-Cl10 -77° | 0.000 |
| 2 | O1-C2-C3-C4 1°; C6-C7-O8-C9 -8°; C7-O8-C9-Cl10 78° | 0.024 |
| 3 | O1-C2-C3-C4 1°; C6-C7-O8-C9 -73°; C7-O8-C9-Cl10 -73° | 0.090 |
| 4 | O1-C2-C3-C4 180°; C6-C7-O8-C9 -180°; C7-O8-C9-Cl10 -179° | 0.116 |
| 5 | O1-C2-C3-C4 1°; C6-C7-O8-C9 0°; C7-O8-C9-Cl10 179° | 0.161 |

O=[N+]([O-])COc1cccc(-c2ccccc2)c1

| conformer | shape | ΔE (eV) |
| --- | --- | --- |
| 1 | O1-N2-C4-O5 170°; N2-C4-O5-C6 -77°; C4-O5-C6-C7 -171°; C9-C10-C11-C12 38° | 0.000 |
| 2 | O1-N2-C4-O5 170°; N2-C4-O5-C6 -78°; C4-O5-C6-C7 8°; C9-C10-C11-C12 140° | 0.013 |
| 3 | O1-N2-C4-O5 -10°; N2-C4-O5-C6 -78°; C4-O5-C6-C7 8°; C9-C10-C11-C12 -141° | 0.016 |

O=[N+]([O-])COc1cccc(O)c1

| conformer | shape | ΔE (eV) |
| --- | --- | --- |
| 1 | O1-N2-C4-O5 -12°; N2-C4-O5-C6 -77°; C4-O5-C6-C7 6°; C9-C10-O11-H18 178° | 0.000 |
| 2 | O1-N2-C4-O5 -179°; N2-C4-O5-C6 85°; C4-O5-C6-C7 71°; C9-C10-O11-H18 -178° | 0.038 |
| 3 | O1-N2-C4-O5 177°; N2-C4-O5-C6 176°; C4-O5-C6-C7 -177°; C9-C10-O11-H18 0° | 0.141 |
| 4 | O1-N2-C4-O5 -89°; N2-C4-O5-C6 180°; C4-O5-C6-C7 0°; C9-C10-O11-H18 -180° | 0.192 |
| 5 | O1-N2-C4-O5 -89°; N2-C4-O5-C6 180°; C4-O5-C6-C7 0°; C9-C10-O11-H18 0° | 0.199 |

O=[N+]([O-])c1cccc(OCC2CC2)c1

| conformer | shape | ΔE (eV) |
| --- | --- | --- |
| 1 | O1-N2-C4-C5 -180°; C7-C8-O9-C10 -178°; C8-O9-C10-C11 178°; O9-C10-C11-C12 151° | 0.000 |
| 2 | O1-N2-C4-C5 -180°; C7-C8-O9-C10 -2°; C8-O9-C10-C11 -178°; O9-C10-C11-C12 -151° | 0.029 |
| 3 | O1-N2-C4-C5 3°; C7-C8-O9-C10 180°; C8-O9-C10-C11 -78°; O9-C10-C11-C12 -79° | 0.030 |
| 4 | O1-N2-C4-C5 180°; C7-C8-O9-C10 179°; C8-O9-C10-C11 -180°; O9-C10-C11-C12 -36° | 0.032 |
| 5 | O1-N2-C4-C5 0°; C7-C8-O9-C10 0°; C8-O9-C10-C11 -180°; O9-C10-C11-C12 -36° | 0.058 |